Isomers (calculated, isolated molecules, 298.15 K):

**C7H10O2Si (±0.2 kcal/mol)**

isomer: ΔH relative to the lowest isomer listed (kcal/mol)
C=C/C=C(\[SiH3])C(=O)C(C)=O: 0.0
C=C/C=C(/[SiH3])C(=O)C(C)=O: 0.7

**C11H12S (±0.5 kcal/mol)**

C1=C(c2cccs2)[C@@H]2CC[C@H]1C2: 0.0
C=C(/C=C/c1ccccc1)SC: 5.2
C=CCS/C=C/c1ccccc1: 9.5
S/C=C(/c1ccccc1)C1CC1: 13.0
S[C@@H]1C[C@@H]1/C=C/c1ccccc1: 13.4
C=CS[C@@H](C=C)c1ccccc1: 13.5
C=C/C(=C/c1cccs1)C1CC1: 28.6
C=C/C=C/[C@@H]1C[C@@H]1c1cccs1: 29.2
CC#C[C@@H]1CC[C@H]1c1cccs1: 38.9
C#CC[C@@H]1CC[C@H]1c1cccs1: 42.5
C=C[C@@H](C#CC)S/C=C\C#CC: 84.0
C#CC/C=C/S[C@@H](C=C)CC#C: 93.9

**C10H19Cl (±0.2 kcal/mol)**

CC(C)(C)[C@@H]1CC[C@@H](CCl)C1: 0.0
CC(C)(C)[C@@H]1CC[C@H](CCl)C1: 0.0

**C16H28ClNOS (±0.3 kcal/mol)**

Cl[C@@H]1CSC[C@@H](C[C@@H]2CCCCO2)[C@@H]2CNCCC[C@H]21: 0.0
Cl[C@@H]1CSC[C@@H](C[C@H]2CCCCO2)[C@@H]2CNCCC[C@H]21: 0.5
Cl[C@@H]1CSC[C@@H](C[C@@H]2CCCCO2)[C@H]2CNCCC[C@@H]21: 4.1